# Calculated isomers (gas phase, 298.15 K, machine-learned potential, ±1.3 kJ/mol)

## C14H26N2O2S2

isomer	enthalpy above the lowest of these (kJ/mol)
N[C@H]1S[C@H]2C[C@@H](NC[C@H]3CCOCCS3)C[C@H]2[C@@H]1CO	0
N[C@H]1S[C@H]2C[C@H](NC[C@H]3CCOCCS3)C[C@H]2[C@H]1CO	4
N[C@H]1S[C@H]2C[C@H](NC[C@H]3CCOCCS3)C[C@@H]2[C@H]1CO	19
N[C@H]1S[C@H]2C[C@H](NC[C@@H]3CCOCCS3)C[C@@H]2[C@@H]1CO	40

## C12H16BrN3O4

isomer	enthalpy above the lowest of these (kJ/mol)
CCOc1nc(C(N)=O)nc2c1[C@H]([C@@H](O)Br)[C@@H](CO)C2	0
CCOc1nc(C(N)=O)nc2c1[C@H]([C@H](O)Br)[C@@H](CO)C2	1
CCOc1nc(C(N)=O)nc2c1[C@H]([C@@H](O)Br)[C@H](CO)C2	6
CCOc1nc(C(N)=O)nc2c1[C@H]([C@H](O)Br)[C@H](CO)C2	6